**Bond lengths and angles, computed (isolated molecules, atoms numbered as in the SMILES, hydrogens last)**

CS[C@@H]1[C@@H]2CN(C(C)C)CS[C@H]2[C@H]2CCN[C@H]21

bond: length (Å)
C1-S2: 1.800
S2-C3: 1.816
C3-C4: 1.535
C4-C5: 1.518
C5-N6: 1.459
N6-C7: 1.472
C7-C8: 1.521
C7-C9: 1.529
N6-C10: 1.449
C10-S11: 1.812
S11-C12: 1.804
C12-C13: 1.530
C13-C14: 1.535
C14-C15: 1.528
C15-N16: 1.466
N16-C17: 1.471
C17-C3: 1.539
C12-C4: 1.524
C17-C13: 1.570

angle: value (degrees)
C1-S2-C3: 98.4
S2-C3-C4: 111.3
S2-C3-C17: 112.6
C4-C3-C17: 103.1
C3-C4-C5: 118.4
C3-C4-C12: 102.6
C5-C4-C12: 112.9
C4-C5-N6: 109.8
C5-N6-C7: 112.5
C5-N6-C10: 111.1
C7-N6-C10: 113.5
N6-C7-C8: 110.7
N6-C7-C9: 114.7
C8-C7-C9: 111.0

CS[C@@H]1C[C@@H](B(O)O)C[C@@H]2CCN[C@]21[Si](C)(C)CS

bond: length (Å)
C1-S2: 1.802
S2-C3: 1.818
C3-C4: 1.538
C4-C5: 1.539
C5-B6: 1.580
B6-O7: 1.369
B6-O8: 1.368
C5-C9: 1.539
C9-C10: 1.515
C10-C11: 1.526
C11-C12: 1.553
C12-N13: 1.480
N13-C14: 1.486
C14-Si15: 1.950
Si15-C16: 1.880
Si15-C17: 1.870
Si15-C18: 1.883
C18-S19: 1.821
C14-C3: 1.533
C14-C10: 1.542

angle: value (degrees)
C1-S2-C3: 101.7
S2-C3-C4: 106.6
S2-C3-C14: 116.8
C4-C3-C14: 111.2
C3-C4-C5: 114.4
C4-C5-B6: 113.2
C4-C5-C9: 111.9
B6-C5-C9: 111.3
C5-B6-O7: 117.9
C5-B6-O8: 119.0
O7-B6-O8: 123.1
C5-C9-C10: 106.7
C9-C10-C11: 122.1
C9-C10-C14: 113.1